## Computed enthalpies of homolysis (isolated molecules, 298.15 K, ±0.02 eV)

### C=COCC=CC1CO1

bond	radicals formed	enthalpy of homolysis (eV)
C-O	C=C[O] + [CH2]C=CC1CO1	2.127
C-H	C=CO[CH]C=CC1CO1 + hydrogen atom ([H])	3.547
C-H	C=COCC=C[C]1CO1 + hydrogen atom ([H])	4.028
C-C	[CH2]OC=C + [CH]=CC1CO1	4.322
C-O	vinyl radical ([CH]=C) + [O]CC=CC1CO1	4.352
C-H	C=COCC=CC1[CH]O1 + hydrogen atom ([H])	4.546
C-C	[CH]=CCOC=C + [CH]1CO1	4.676
C-H	C=COCC=[C]C1CO1 + hydrogen atom ([H])	4.758
C-H	C=[C]OCC=CC1CO1 + hydrogen atom ([H])	4.785
C-H	C=COC[C]=CC1CO1 + hydrogen atom ([H])	4.827
C-H	[CH]=COCC=CC1CO1 + hydrogen atom ([H])	4.914

### C=COCC=CCC#N

bond	radicals formed	enthalpy of homolysis (eV)
C-O	C=C[O] + [CH2]C=CCC#N	2.227
C-H	C=COCC=C[CH]C#N + hydrogen atom ([H])	3.529
C-H	C=CO[CH]C=CCC#N + hydrogen atom ([H])	3.643
C-C	[CH]=CCOC=C + [CH2]C#N	4.121
C-C	[CH2]OC=C + [CH]=CCC#N	4.373
C-O	vinyl radical ([CH]=C) + N#CCC=CC[O]	4.376
C-C	[CH2]C=CCOC=C + [C]#N	4.614
C-H	C=[C]OCC=CCC#N + hydrogen atom ([H])	4.771
C-H	C=COC[C]=CCC#N + hydrogen atom ([H])	4.834
C-H	C=COCC=[C]CC#N + hydrogen atom ([H])	4.839
C-H	[CH]=COCC=CCC#N + hydrogen atom ([H])	4.898